Conformers (calculated, gas phase, atoms numbered as in the SMILES, hydrogens last, ±0.1 kcal/mol)

**CC(C)[C@@]1(C)CCC[C@](NCc2cccc(C=O)c2)(C(=O)O)S1**

{"conformer": "1", "shape": "C1-C2-C4-C5 -67°; C8-C9-N10-C11 171°; C9-N10-C11-C12 171°; N10-C11-C12-C13 105°; C15-C16-C17-O18 -1°; C2 on C4 equatorial; C5 on C4 axial; N10 on C9 equatorial; C20 on C9 axial; hydrogen bond O22-H···N10 1.92 Å", "delta_e_kcal_per_mol": 0.00}
{"conformer": "2", "shape": "C1-C2-C4-C5 57°; C8-C9-N10-C11 55°; C9-N10-C11-C12 -91°; N10-C11-C12-C13 -33°; C15-C16-C17-O18 179°; C2 on C4 equatorial; C5 on C4 axial; N10 on C9 equatorial; C20 on C9 axial", "delta_e_kcal_per_mol": 0.27}
{"conformer": "3", "shape": "C1-C2-C4-C5 -172°; C8-C9-N10-C11 58°; C9-N10-C11-C12 155°; N10-C11-C12-C13 -82°; C15-C16-C17-O18 -179°; C2 on C4 equatorial; C5 on C4 axial; N10 on C9 equatorial; C20 on C9 axial", "delta_e_kcal_per_mol": 0.41}
{"conformer": "4", "shape": "C1-C2-C4-C5 -174°; C8-C9-N10-C11 -170°; C9-N10-C11-C12 -174°; N10-C11-C12-C13 54°; C15-C16-C17-O18 -179°; C2 on C4 equatorial; C5 on C4 axial; N10 on C9 equatorial; C20 on C9 axial", "delta_e_kcal_per_mol": 1.25}
{"conformer": "5", "shape": "C1-C2-C4-C5 55°; C8-C9-N10-C11 -43°; C9-N10-C11-C12 -56°; N10-C11-C12-C13 134°; C15-C16-C17-O18 -159°; C2 on C4 equatorial; C5 on C4 axial; N10 on C9 equatorial; C20 on C9 axial", "delta_e_kcal_per_mol": 1.66}

**CC(C)[C@@]1(C)CCC[C@@H](O[C@H](CN)[C@H]2CNc3cocc32)C1**

{"conformer": "1", "shape": "C1-C2-C4-C5 -69°; C8-C9-O10-C11 -126°; C9-O10-C11-C12 -76°; O10-C11-C12-N13 -62°; C11-C12-N13-H43 173°; C2 on C4 equatorial; C5 on C4 axial; O10 on C9 equatorial", "delta_e_kcal_per_mol": 0.00}
{"conformer": "2", "shape": "C1-C2-C4-C5 66°; C8-C9-O10-C11 -80°; C9-O10-C11-C12 -92°; O10-C11-C12-N13 -56°; C11-C12-N13-H43 46°; C2 on C4 equatorial; C5 on C4 axial; O10 on C9 equatorial", "delta_e_kcal_per_mol": 0.24}
{"conformer": "3", "shape": "C1-C2-C4-C5 -66°; C8-C9-O10-C11 -89°; C9-O10-C11-C12 -83°; O10-C11-C12-N13 165°; C11-C12-N13-H43 170°; C2 on C4 equatorial; C5 on C4 axial; O10 on C9 equatorial", "delta_e_kcal_per_mol": 1.53}
{"conformer": "4", "shape": "C1-C2-C4-C5 50°; C8-C9-O10-C11 -66°; C9-O10-C11-C12 -69°; O10-C11-C12-N13 84°; C11-C12-N13-H43 69°; C2 on C4 equatorial; C5 on C4 axial; O10 on C9 equatorial", "delta_e_kcal_per_mol": 3.06}
{"conformer": "5", "shape": "C1-C2-C4-C5 -176°; C8-C9-O10-C11 -67°; C9-O10-C11-C12 -63°; O10-C11-C12-N13 87°; C11-C12-N13-H43 69°; C2 on C4 equatorial; C5 on C4 axial; O10 on C9 equatorial", "delta_e_kcal_per_mol": 4.18}

**CC(C)[C@@]1(C)CCC[C@H](O[C@@H](CN)[C@@H]2CNc3cocc32)C1**

{"conformer": "1", "shape": "C1-C2-C4-C5 -67°; C8-C9-O10-C11 122°; C9-O10-C11-C12 76°; O10-C11-C12-N13 62°; C11-C12-N13-H43 -56°; C2 on C4 axial; C5 on C4 equatorial; O10 on C9 equatorial", "delta_e_kcal_per_mol": 0.00}
{"conformer": "2", "shape": "C1-C2-C4-C5 -65°; C8-C9-O10-C11 88°; C9-O10-C11-C12 85°; O10-C11-C12-N13 56°; C11-C12-N13-H43 72°; C2 on C4 equatorial; C5 on C4 axial; O10 on C9 axial", "delta_e_kcal_per_mol": 1.25}
{"conformer": "3", "shape": "C1-C2-C4-C5 -65°; C8-C9-O10-C11 -180°; C9-O10-C11-C12 -177°; O10-C11-C12-N13 -60°; C11-C12-N13-H43 -177°; C2 on C4 equatorial; C5 on C4 axial; O10 on C9 axial", "delta_e_kcal_per_mol": 1.35}
{"conformer": "4", "shape": "C1-C2-C4-C5 -173°; C8-C9-O10-C11 129°; C9-O10-C11-C12 158°; O10-C11-C12-N13 -63°; C11-C12-N13-H43 52°; C2 on C4 equatorial; C5 on C4 axial; O10 on C9 axial", "delta_e_kcal_per_mol": 2.02}
{"conformer": "5", "shape": "C1-C2-C4-C5 -51°; C8-C9-O10-C11 85°; C9-O10-C11-C12 96°; O10-C11-C12-N13 -69°; C11-C12-N13-H43 167°; C2 on C4 axial; C5 on C4 equatorial; O10 on C9 equatorial", "delta_e_kcal_per_mol": 2.39}

**CC(C)[C@@]1(C)CCC[C@H](O[C@@H](CN)[C@H]2CNc3cocc32)C1**

{"conformer": "1", "shape": "C1-C2-C4-C5 -70°; C8-C9-O10-C11 84°; C9-O10-C11-C12 90°; O10-C11-C12-N13 -170°; C11-C12-N13-H43 -82°; C2 on C4 axial; C5 on C4 equatorial; O10 on C9 equatorial", "delta_e_kcal_per_mol": 0.00}
{"conformer": "2", "shape": "C1-C2-C4-C5 -51°; C8-C9-O10-C11 88°; C9-O10-C11-C12 99°; O10-C11-C12-N13 -69°; C11-C12-N13-H43 -76°; C2 on C4 axial; C5 on C4 equatorial; O10 on C9 equatorial", "delta_e_kcal_per_mol": 0.10}
{"conformer": "3", "shape": "C1-C2-C4-C5 60°; C8-C9-O10-C11 153°; C9-O10-C11-C12 131°; O10-C11-C12-N13 -179°; C11-C12-N13-H43 72°; C2 on C4 axial; C5 on C4 equatorial; O10 on C9 equatorial", "delta_e_kcal_per_mol": 1.06}
{"conformer": "4", "shape": "C1-C2-C4-C5 -71°; C8-C9-O10-C11 84°; C9-O10-C11-C12 87°; O10-C11-C12-N13 56°; C11-C12-N13-H43 70°; C2 on C4 axial; C5 on C4 equatorial; O10 on C9 equatorial", "delta_e_kcal_per_mol": 3.37}
{"conformer": "5", "shape": "C1-C2-C4-C5 -71°; C8-C9-O10-C11 68°; C9-O10-C11-C12 57°; O10-C11-C12-N13 -94°; C11-C12-N13-H43 54°; C2 on C4 axial; C5 on C4 equatorial; O10 on C9 equatorial", "delta_e_kcal_per_mol": 3.57}

**CC(C)[C@@]1(C)CN[C@@H](/C=N/[C@H]2CCCS2)OC1**

{"conformer": "1", "shape": "C1-C2-C4-C5 50°; N7-C8-C9-N10 10°; C9-N10-C11-C12 130°; C2 on C4 axial; C5 on C4 equatorial; C9 on C8 equatorial", "delta_e_kcal_per_mol": 0.00}
{"conformer": "2", "shape": "C1-C2-C4-C5 49°; N7-C8-C9-N10 -119°; C9-N10-C11-C12 132°; C2 on C4 axial; C5 on C4 equatorial; C9 on C8 equatorial", "delta_e_kcal_per_mol": 1.13}
{"conformer": "3", "shape": "C1-C2-C4-C5 69°; N7-C8-C9-N10 16°; C9-N10-C11-C12 133°; hydrogen bond N7-H···N10 2.18 Å", "delta_e_kcal_per_mol": 2.16}
{"conformer": "4", "shape": "C1-C2-C4-C5 -158°; N7-C8-C9-N10 9°; C9-N10-C11-C12 129°; C2 on C4 axial; C5 on C4 equatorial; C9 on C8 equatorial", "delta_e_kcal_per_mol": 2.20}

**CC(C)[C@@]1(C)CN[C@H](/C=N/[C@H]2CCCS2)OC1**

{"conformer": "1", "shape": "C1-C2-C4-C5 -59°; N7-C8-C9-N10 88°; C9-N10-C11-C12 -124°; C2 on C4 equatorial; C5 on C4 axial; C9 on C8 equatorial", "delta_e_kcal_per_mol": 0.00}
{"conformer": "2", "shape": "C1-C2-C4-C5 -63°; N7-C8-C9-N10 69°; C9-N10-C11-C12 132°; C2 on C4 equatorial; C5 on C4 axial; C9 on C8 equatorial", "delta_e_kcal_per_mol": 0.16}
{"conformer": "3", "shape": "C1-C2-C4-C5 -67°; N7-C8-C9-N10 -17°; C9-N10-C11-C12 134°; hydrogen bond N7-H···N10 2.21 Å", "delta_e_kcal_per_mol": 0.72}
{"conformer": "4", "shape": "C1-C2-C4-C5 -175°; N7-C8-C9-N10 36°; C9-N10-C11-C12 133°; C2 on C4 equatorial; C5 on C4 axial; C9 on C8 equatorial", "delta_e_kcal_per_mol": 1.04}
{"conformer": "5", "shape": "C1-C2-C4-C5 48°; N7-C8-C9-N10 38°; C9-N10-C11-C12 132°; C2 on C4 equatorial; C5 on C4 axial; C9 on C8 equatorial", "delta_e_kcal_per_mol": 1.30}